Computed bond lengths and angles (isolated molecules, atoms numbered as in the SMILES, hydrogens last)

**CC(C)[C@@H]1C[C@@H]2CSC[C@@H]21**

bond	length (Å)
C1-C2	1.524
C2-C3	1.524
C2-C4	1.516
C4-C5	1.546
C5-C6	1.549
C6-C7	1.531
C7-S8	1.820
S8-C9	1.813
C9-C10	1.524
C10-C4	1.554
C10-C6	1.550

angle	value (degrees)
C1-C2-C3	111.0
C1-C2-C4	110.5
C3-C2-C4	110.1
C2-C4-C5	120.0
C2-C4-C10	121.1
C5-C4-C10	88.4
C4-C5-C6	88.6
C5-C6-C7	119.3
C5-C6-C10	88.4
C7-C6-C10	112.2
C6-C7-S8	106.5
C7-S8-C9	91.7
S8-C9-C10	105.2
C9-C10-C4	116.5

**CC(C)[C@@H]1C[C@H]2CSC[C@@H]21**

bond	length (Å)
C1-C2	1.525
C2-C3	1.525
C2-C4	1.522
C4-C5	1.567
C5-C6	1.548
C6-C7	1.506
C7-S8	1.859
S8-C9	1.859
C9-C10	1.509
C10-C4	1.562
C10-C6	1.514

angle	value (degrees)
C1-C2-C3	110.0
C1-C2-C4	110.9
C3-C2-C4	110.0
C2-C4-C5	115.8
C2-C4-C10	116.6
C5-C4-C10	85.5
C4-C5-C6	86.9
C5-C6-C7	134.8
C5-C6-C10	87.9
C7-C6-C10	106.3
C6-C7-S8	100.9
C7-S8-C9	96.3
S8-C9-C10	100.8
C9-C10-C4	136.2

**CC(C)[C@@H]1C[C@H]2CSC[C@H]21**

bond	length (Å)
C1-C2	1.523
C2-C3	1.524
C2-C4	1.519
C4-C5	1.548
C5-C6	1.545
C6-C7	1.522
C7-S8	1.814
S8-C9	1.815
C9-C10	1.520
C10-C4	1.549
C10-C6	1.561

angle	value (degrees)
C1-C2-C3	110.7
C1-C2-C4	110.6
C3-C2-C4	110.8
C2-C4-C5	116.6
C2-C4-C10	116.3
C5-C4-C10	90.0
C4-C5-C6	90.5
C5-C6-C7	115.9
C5-C6-C10	89.6
C7-C6-C10	109.1
C6-C7-S8	106.4
C7-S8-C9	90.2
S8-C9-C10	105.7
C9-C10-C4	115.6